Calculated isomers (isolated molecules, 298.15 K):

C20H21N2OP (±1.4 kJ/mol)

isomer,ΔH relative to the lowest isomer listed (kJ/mol)
Cn1ccc(Oc2ccc(/C=N/c3ccccc3P(C)C)cc2)c1,0
Cn1ccc(Oc2ccc(/C=N\c3ccccc3P(C)C)cc2)c1,17

C15H23N3O3 (±4 kJ/mol)

isomer,ΔH relative to the lowest isomer listed (kJ/mol)
O=C(Nc1ccccc1CO)N[C@@H]1CCCC[C@@H](CO)N1,0
CC[C@@H]1CCCC[C@@H]2C[C@H](C(=O)Nc3ncno3)CO[C@@H]12,125
CC(=O)Nc1cccc(N(C2CCCCC2)[C@@H](O)NO)c1,144
CCOc1cc(C[C@@H](O)NO)c(/N=C\C2CCCC2)cn1,234
COC[C@@H](C)[C@@]1(N)c2cccc(CO)c2NC[C@@H]1/C=N/O,245